Calculated positions (bohr) and forces (hartree/bohr, ±0.00018), a distorted molecule. Atoms in the order of the SMILES, hydrogens last

**NCN(C=O)Cc1ccc(N)cc1**

Energy above the relaxed shape: 0.0218 hartree

N1: at (3.151, -3.773, -0.505); force (-0.0316, 0.0621, -0.0475)
C2: at (1.516, -4.385, 1.583); force (-0.0024, 0.0050, -0.0011)
N3: at (1.076, -2.369, 3.428); force (-0.0013, -0.0005, 0.0001)
C4: at (2.977, -1.750, 5.016); force (-0.0004, 0.0009, 0.0003)
O5: at (5.020, -2.805, 5.072); force (0.0010, -0.0006, 0.0001)
C6: at (-1.199, -0.847, 3.242); force (0.0006, -0.0006, 0.0001)
C7: at (-1.370, 0.597, 0.792); force (0.0001, 0.0004, 0.0001)
C8: at (0.387, 2.482, 0.223); force (-0.0001, 0.0003, 0.0004)
C9: at (0.293, 3.781, -2.046); force (-0.0002, -0.0001, -0.0001)
C10: at (-1.581, 3.230, -3.829); force (-0.0003, 0.0000, -0.0004)
N11: at (-1.607, 4.455, -6.160); force (0.0000, -0.0001, 0.0003)
C12: at (-3.340, 1.347, -3.274); force (0.0003, 0.0001, -0.0001)
C13: at (-3.223, 0.055, -0.989); force (-0.0002, -0.0003, 0.0004)
H14: at (2.362, -1.945, -1.641); force (0.0330, -0.0716, 0.0491)
H15: at (4.892, -3.352, 0.159); force (0.0003, 0.0051, -0.0007)
H16: at (-0.330, -4.941, 0.862); force (0.0001, 0.0001, 0.0001)
H17: at (2.338, -5.968, 2.601); force (0.0012, -0.0004, -0.0005)
H18: at (2.497, -0.176, 6.291); force (0.0000, -0.0001, -0.0001)
H19: at (-2.851, -2.068, 3.434); force (-0.0001, 0.0000, 0.0000)
H20: at (-1.205, 0.447, 4.848); force (0.0001, 0.0000, -0.0001)
H21: at (1.866, 2.925, 1.569); force (-0.0002, -0.0001, -0.0002)
H22: at (1.678, 5.229, -2.457); force (0.0001, 0.0001, 0.0000)
H23: at (-3.303, 4.492, -7.019); force (0.0002, 0.0000, 0.0001)
H24: at (-0.783, 6.168, -6.162); force (0.0000, 0.0001, -0.0001)
H25: at (-4.790, 0.882, -4.638); force (-0.0001, 0.0001, -0.0001)
H26: at (-4.603, -1.405, -0.597); force (0.0002, 0.0002, 0.0000)